## Conformers of C=C[C@H](O)Br (calculated, gas phase, atoms numbered as in the SMILES, hydrogens last, ±0.1 kcal/mol)

| conformer | shape | relative energy (kcal/mol) |
| --- | --- | --- |
| 1 | C1-C2-C3-O4 -6°; C2-C3-O4-H10 -55° | 0.00 |
| 2 | C1-C2-C3-O4 -130°; C2-C3-O4-H10 -178° | 0.34 |
| 3 | C1-C2-C3-O4 -122°; C2-C3-O4-H10 -52° | 0.80 |